# Computed enthalpies of isomers of C8H15N3Si (isolated molecules, 298.15 K, ±0.5 kcal/mol)

| isomer | enthalpy above the lowest of these (kcal/mol) |
| --- | --- |
| C[Si](C)(C)C[C@](N)(C#N)CC#N | 15.5 |
| CNc1ncc([Si](C)(C)C)cn1 | 0.0 |
| C[Si](C)(C)c1ccnc(CN)n1 | 8.3 |
| C[Si](C)(C)c1cnc(CN)nc1 | 7.0 |
| C[Si](C)(C)CCc1ncncn1 | 4.1 |
| C[Si](C)(C)[C@H]1CCc2n[nH]nc21 | 27.0 |